**Bonds broken and formed, calculated (isolated molecules, 298.15 K, bond dissociation enthalpies in kJ/mol, ±2 kJ/mol)**

NC=Cc1ccc(C(F)(F)F)cc1 + ClCl → Cl + NC=Cc1ccc(C(F)(F)F)cc1Cl: ΔH -120 kJ/mol
  broken: H-C in NC=Cc1ccc(C(F)(F)F)cc1 461, Cl-Cl in ClCl 242
  formed: H-Cl in Cl 431, C-Cl in NC=Cc1ccc(C(F)(F)F)cc1Cl 392

NCC=CBr + O → NCC=CO + Br: ΔH -8 kJ/mol
  broken: C-Br in NCC=CBr 337, O-H in O 496
  formed: C-O in NCC=CO 476, Br-H in Br 365

NCC=CC=O + F → O=CC=CF + CN: ΔH 62 kJ/mol
  broken: C-C in NCC=CC=O 400, F-H in F 570
  formed: C-F in O=CC=CF 520, C-H in CN 388

NCC=CCC(=O)O + BrBr → NCC=CCBr + O=C(O)Br: ΔH -2 kJ/mol
  broken: C-C in NCC=CCC(=O)O 331, Br-Br in BrBr 192
  formed: C-Br in NCC=CCBr 237, C-Br in O=C(O)Br 288

NCC=CCl + N → NCl + C=CCN: ΔH 125 kJ/mol
  broken: Cl-C in NCC=CCl 398, N-H in N 449
  formed: Cl-N in NCl 256, C-H in C=CCN 466

Nc1ccc(C=CC2CC2)cc1 + F → FC=CC1CC1 + Nc1ccccc1: ΔH 65 kJ/mol
  broken: C-C in Nc1ccc(C=CC2CC2)cc1 489, F-H in F 570
  formed: C-F in FC=CC1CC1 519, C-H in Nc1ccccc1 475